# Calculated conformers of NC(=O)C(=O)CC(=O)OC(F)(F)F (gas phase, atoms numbered as in the SMILES, hydrogens last, ±0.004 eV)

conformer: shape | energy above the lowest (eV)
1: H14-N1-C2-O3 -180°; N1-C2-C4-O5 -6°; C2-C4-C6-C7 -61°; C4-C6-C7-O8 -28°; C6-C7-O9-C10 178° | 0.000
2: H14-N1-C2-O3 -180°; N1-C2-C4-O5 -6°; C2-C4-C6-C7 -64°; C4-C6-C7-O8 -22°; C6-C7-O9-C10 178° | 0.001
3: H14-N1-C2-O3 2°; N1-C2-C4-O5 -3°; C2-C4-C6-C7 -58°; C4-C6-C7-O8 -36°; C6-C7-O9-C10 179° | 0.001
4: H14-N1-C2-O3 -180°; N1-C2-C4-O5 2°; C2-C4-C6-C7 53°; C4-C6-C7-O8 -149°; C6-C7-O9-C10 180° | 0.014
5: H14-N1-C2-O3 0°; N1-C2-C4-O5 0°; C2-C4-C6-C7 177°; C4-C6-C7-O8 102°; C6-C7-O9-C10 176° | 0.016